# Enthalpies of isomers (calculated, isolated molecules, 298.15 K, ±1 kJ/mol)

## C10H12ClNO

isomer: enthalpy above the lowest of these (kJ/mol)
C/N=C(/Cc1ccc(Cl)cc1)OC: 14.8
C/N=C(\Cc1ccc(Cl)cc1)OC: 0.0

## C9H17NO3Si

CC(=O)NCC(=O)/C=C(/O)[Si](C)(C)C: 29.7
CC(=O)NCC(=O)/C=C(\O)[Si](C)(C)C: 0.0

## C17H25FS

CCc1cccc(F)c1S[C@H](C)[C@@H]1CC[C@H](C)CC1: 3.2
CCc1cccc(F)c1S[C@H](C)[C@@H]1CC[C@@H](C)CC1: 0.0

## C11H11NO3

C/C=C\C(=O)Cc1ccc([N+](=O)[O-])cc1: 8.9
C/C=C/C(=O)Cc1ccc([N+](=O)[O-])cc1: 0.0